A distorted molecule, calculated positions (nm) and forces (kJ/mol/nm, ±9). Atoms in the order of the SMILES, hydrogens last

C#CCC[C@@](N)(C#N)[C@H]1CO1:

Energy above the relaxed shape: 114.5 kJ/mol

atom x y z Fx Fy Fz
C1 0.1395 -0.2029 0.2473 -44 10 -24
C2 0.0397 -0.1876 0.1813 57 -11 28
C3 -0.0815 -0.1695 0.1015 -21 -11 8
C4 -0.0995 -0.0288 0.0440 -11 0 18
C5 0.0043 0.0147 -0.0606 -56 242 348
N6 0.1300 0.0501 0.0022 -3 10 -69
C7 0.0193 -0.0936 -0.1614 -28 78 -61
N8 0.0315 -0.1797 -0.2378 2 5 28
C9 -0.0504 0.1364 -0.1337 -1340 -2971 -1430
C10 -0.0374 0.2690 -0.1021 5481 1318 7424
O11 0.0456 0.2187 -0.1980 415 -363 -2192
H12 0.2269 -0.2167 0.3059 0 0 -1
H13 -0.0818 -0.2426 0.0204 -1 -2 -1
H14 -0.1677 -0.1921 0.1644 10 6 -7
H15 -0.0964 0.0455 0.1237 8 5 -8
H16 -0.1982 -0.0247 -0.0024 6 -10 -3
H17 0.1963 0.0792 -0.0687 -2 0 31
H18 0.1682 -0.0286 0.0529 -2 5 15
H19 -0.1397 0.1171 -0.1922 169 -520 -372
H20 -0.0960 0.3498 -0.1081 -2438 2404 -1170
H21 0.0354 0.2837 0.0041 -2204 -196 -2564